Proton affinities, computed (gas phase, 298.15 K, machine-learned potential, ±3 kJ/mol)

O=Cc1cc2ccc(Cc3ccccc3)cc2o1:

ion formed: atom, proton affinity (kJ/mol)
[OH+]=Cc1cc2ccc(Cc3ccccc3)cc2o1: O, 881

O=[N+]([O-])c1ccc(C(Br)CCS)cc1:

O=[N+]([O-])c1ccc(C(Br)CC[SH2+])cc1: S, 787